Bond dissociation enthalpy by substituent (calculated, gas phase, 298.15 K, ±0.5 kcal/mol)

{"substituent": "acetamido", "molecule": "CC(=O)NCC(N)CNC(C)=O", "product": "CC(=O)NCC([NH])CNC(C)=O + [H]", "bond_dissociation_enthalpy_kcal_per_mol": 96.2}
{"substituent": "hydroxy", "molecule": "CC(=O)NCC(N)CO", "product": "CC(=O)NCC([NH])CO + [H]", "bond_dissociation_enthalpy_kcal_per_mol": 98.7}
{"substituent": "aminomethyl", "molecule": "CC(=O)NCC(N)CCN", "product": "CC(=O)NCC([NH])CCN + [H]", "bond_dissociation_enthalpy_kcal_per_mol": 100.3}
{"substituent": "isopropyl", "molecule": "CC(=O)NCC(N)CC(C)C", "product": "CC(=O)NCC([NH])CC(C)C + [H]", "bond_dissociation_enthalpy_kcal_per_mol": 100.3}
{"substituent": "H", "molecule": "CC(=O)NCC(C)N", "product": "CC(=O)NCC(C)[NH] + [H]", "bond_dissociation_enthalpy_kcal_per_mol": 100.6}
{"substituent": "cyclopropyl", "molecule": "CC(=O)NCC(N)CC1CC1", "product": "CC(=O)NCC([NH])CC1CC1 + [H]", "bond_dissociation_enthalpy_kcal_per_mol": 101.0}
{"substituent": "methyl", "molecule": "CCC(N)CNC(C)=O", "product": "CCC([NH])CNC(C)=O + [H]", "bond_dissociation_enthalpy_kcal_per_mol": 101.1}
{"substituent": "methoxycarbonyl", "molecule": "COC(=O)CC(N)CNC(C)=O", "product": "COC(=O)CC([NH])CNC(C)=O + [H]", "bond_dissociation_enthalpy_kcal_per_mol": 101.2}
{"substituent": "mercapto", "molecule": "CC(=O)NCC(N)CS", "product": "CC(=O)NCC([NH])CS + [H]", "bond_dissociation_enthalpy_kcal_per_mol": 101.6}
{"substituent": "acetoxy", "molecule": "CC(=O)NCC(N)COC(C)=O", "product": "CC(=O)NCC([NH])COC(C)=O + [H]", "bond_dissociation_enthalpy_kcal_per_mol": 101.7}
{"substituent": "methylsulfonyl", "molecule": "CC(=O)NCC(N)CS(C)(=O)=O", "product": "CC(=O)NCC([NH])CS(C)(=O)=O + [H]", "bond_dissociation_enthalpy_kcal_per_mol": 101.9}
{"substituent": "carboxy", "molecule": "CC(=O)NCC(N)CC(=O)O", "product": "CC(=O)NCC([NH])CC(=O)O + [H]", "bond_dissociation_enthalpy_kcal_per_mol": 103.5}

{"substituent": "bromo", "molecule": "O=C(CBr)OP(=O)(O)O", "product": "O=[C]CBr + [O]P(=O)(O)O", "bond_dissociation_enthalpy_kcal_per_mol": 97.9}
{"substituent": "trifluoromethyl", "molecule": "O=C(CC(F)(F)F)OP(=O)(O)O", "product": "O=[C]CC(F)(F)F + [O]P(=O)(O)O", "bond_dissociation_enthalpy_kcal_per_mol": 100.1}
{"substituent": "trifluoromethoxy", "molecule": "O=C(COC(F)(F)F)OP(=O)(O)O", "product": "O=[C]COC(F)(F)F + [O]P(=O)(O)O", "bond_dissociation_enthalpy_kcal_per_mol": 100.1}
{"substituent": "dihydroxyboryl", "molecule": "O=C(CB(O)O)OP(=O)(O)O", "product": "O=[C]CB(O)O + [O]P(=O)(O)O", "bond_dissociation_enthalpy_kcal_per_mol": 101.0}
{"substituent": "tert-butyl", "molecule": "CC(C)(C)CC(=O)OP(=O)(O)O", "product": "CC(C)(C)C[C]=O + [O]P(=O)(O)O", "bond_dissociation_enthalpy_kcal_per_mol": 101.1}
{"substituent": "4-(trifluoromethyl)phenyl", "molecule": "O=C(Cc1ccc(C(F)(F)F)cc1)OP(=O)(O)O", "product": "O=[C]Cc1ccc(C(F)(F)F)cc1 + [O]P(=O)(O)O", "bond_dissociation_enthalpy_kcal_per_mol": 101.1}
{"substituent": "propargyl", "molecule": "C#CCCC(=O)OP(=O)(O)O", "product": "C#CCC[C]=O + [O]P(=O)(O)O", "bond_dissociation_enthalpy_kcal_per_mol": 101.4}
{"substituent": "oxiranyl", "molecule": "O=C(CC1CO1)OP(=O)(O)O", "product": "O=[C]CC1CO1 + [O]P(=O)(O)O", "bond_dissociation_enthalpy_kcal_per_mol": 101.5}
{"substituent": "4-chlorophenyl", "molecule": "O=C(Cc1ccc(Cl)cc1)OP(=O)(O)O", "product": "O=[C]Cc1ccc(Cl)cc1 + [O]P(=O)(O)O", "bond_dissociation_enthalpy_kcal_per_mol": 101.6}
{"substituent": "hydroxymethyl", "molecule": "O=C(CCO)OP(=O)(O)O", "product": "O=[C]CCO + [O]P(=O)(O)O", "bond_dissociation_enthalpy_kcal_per_mol": 101.8}
{"substituent": "carboxymethyl", "molecule": "O=C(O)CCC(=O)OP(=O)(O)O", "product": "O=[C]CCC(=O)O + [O]P(=O)(O)O", "bond_dissociation_enthalpy_kcal_per_mol": 102.5}
{"substituent": "2-oxopropyl", "molecule": "CC(=O)CCC(=O)OP(=O)(O)O", "product": "CC(=O)CC[C]=O + [O]P(=O)(O)O", "bond_dissociation_enthalpy_kcal_per_mol": 103.4}

{"substituent": "cyclopropyl", "molecule": "C=CC(OC(=O)CC1CC1)C(N)=O", "product": "C=C[C](OC(=O)CC1CC1)C(N)=O + [H]", "bond_dissociation_enthalpy_kcal_per_mol": 82.1}
{"substituent": "H", "molecule": "C=CC(OC(C)=O)C(N)=O", "product": "C=C[C](OC(C)=O)C(N)=O + [H]", "bond_dissociation_enthalpy_kcal_per_mol": 82.3}
{"substituent": "allyl", "molecule": "C=CCCC(=O)OC(C=C)C(N)=O", "product": "C=CCCC(=O)O[C](C=C)C(N)=O + [H]", "bond_dissociation_enthalpy_kcal_per_mol": 82.3}
{"substituent": "methylthio", "molecule": "C=CC(OC(=O)CSC)C(N)=O", "product": "C=C[C](OC(=O)CSC)C(N)=O + [H]", "bond_dissociation_enthalpy_kcal_per_mol": 82.4}
{"substituent": "4-aminophenyl", "molecule": "C=CC(OC(=O)Cc1ccc(N)cc1)C(N)=O", "product": "C=C[C](OC(=O)Cc1ccc(N)cc1)C(N)=O + [H]", "bond_dissociation_enthalpy_kcal_per_mol": 82.4}
{"substituent": "4-chlorophenyl", "molecule": "C=CC(OC(=O)Cc1ccc(Cl)cc1)C(N)=O", "product": "C=C[C](OC(=O)Cc1ccc(Cl)cc1)C(N)=O + [H]", "bond_dissociation_enthalpy_kcal_per_mol": 82.5}
{"substituent": "methoxycarbonyl", "molecule": "C=CC(OC(=O)CC(=O)OC)C(N)=O", "product": "C=C[C](OC(=O)CC(=O)OC)C(N)=O + [H]", "bond_dissociation_enthalpy_kcal_per_mol": 82.5}
{"substituent": "mercapto", "molecule": "C=CC(OC(=O)CS)C(N)=O", "product": "C=C[C](OC(=O)CS)C(N)=O + [H]", "bond_dissociation_enthalpy_kcal_per_mol": 82.9}
{"substituent": "methylsulfonyl", "molecule": "C=CC(OC(=O)CS(C)(=O)=O)C(N)=O", "product": "C=C[C](OC(=O)CS(C)(=O)=O)C(N)=O + [H]", "bond_dissociation_enthalpy_kcal_per_mol": 83.4}